## Geometry, calculated (isolated molecules, Å, at the energy minimum)

### N#CC(=O)CCC(=O)c1cccs1, C9H7NO2S

Rotational constants (GHz): 2.134, 0.322, 0.302

20
N#CC(=O)CCC(=O)c1cccs1
C 0.503 -0.044 2.287
C 0.169 -0.466 3.595
C 0.445 0.931 -2.144
O 0.711 -1.432 -2.511
H -1.610 -1.364 4.524
C -0.524 -0.239 1.392
C -0.292 -0.244 -4.243
C 0.663 0.690 -0.665
O -1.567 -0.152 -0.703
C 0.319 -0.363 -2.902
H 1.287 1.473 -2.582
H -0.449 1.526 -2.326
H 0.885 1.628 -0.154
H 0.830 -0.401 4.444
C -0.573 0.071 -0.039
S -1.896 -0.941 2.150
H 1.510 0.023 -0.501
N -0.761 -0.108 -5.293
H 1.456 0.384 2.014
C -1.104 -0.972 3.658

### N#CCC(=O)CCC(=O)C#N, C7H6N2O2

Rotational constants (GHz): 3.040, 0.511, 0.495

17
N#CCC(=O)CCC(=O)C#N
H 1.430 1.279 1.546
N -1.176 2.617 3.601
H 0.327 2.060 0.430
C 0.793 0.011 -0.096
C -0.538 -1.422 -1.804
C -0.362 -0.099 -1.066
O -1.143 0.801 -1.250
C -0.945 1.796 2.819
C 0.554 1.110 0.917
C -0.604 0.769 1.814
O -1.232 -0.258 1.760
N 1.754 -2.533 -2.400
H 1.694 0.215 -0.679
H 0.950 -0.952 0.389
H -1.097 -2.084 -1.139
C 0.729 -2.061 -2.147
H -1.134 -1.250 -2.696

### N#CCC(=O)CCC(=O)CO, C7H9NO3

Rotational constants (GHz): 2.781, 0.491, 0.484

20
N#CCC(=O)CCC(=O)CO
O -1.917 -0.219 -0.376
C 0.784 -0.671 -0.812
H 2.095 -2.819 0.383
C 0.843 -1.112 0.629
O 1.306 -2.799 2.279
H 1.798 -0.706 -1.216
H 0.368 -3.163 0.476
O 0.636 -0.349 1.550
C 1.172 -2.557 0.910
H 0.794 1.447 -0.373
C -1.224 0.765 -0.454
H 0.192 -1.395 -1.373
N -0.917 4.071 -1.534
H 0.212 1.060 -1.976
C 0.206 0.723 -0.937
C -1.779 2.120 -0.021
C -1.310 3.223 -0.853
H -1.443 2.286 1.005
H -2.865 2.073 -0.024
H 1.048 -1.979 2.718

### N#CCC(=O)CCC(=O)F, C6H6FNO2

Rotational constants (GHz): 3.107, 0.652, 0.624

16
N#CCC(=O)CCC(=O)F
N -0.670 0.440 -3.543
H -0.122 -2.401 1.117
F -0.073 -1.183 3.421
H 0.330 -1.285 -1.051
C 0.243 -1.374 1.105
C -0.409 -0.643 2.237
H 0.800 2.402 -1.532
H 1.312 -1.408 1.304
H -0.825 2.135 -0.893
O -1.145 0.283 2.181
C 0.586 0.671 -0.290
C 0.046 1.645 -1.335
H -1.128 -0.596 -0.379
O 1.472 1.017 0.449
C -0.362 0.992 -2.575
C -0.055 -0.695 -0.216